Calculated reaction thermochemistry (isolated molecules, 298.15 K, from a machine-learned potential, ±2 kJ/mol)

{"reaction": "CC(CO)P(=O)(O)O → CC(C=O)P(=O)(O)O + [H][H]", "type": "loss of hydrogen from the alcohol", "heat_of_reaction_kj_per_mol": 79, "delta_g_kj_per_mol": 41}